## Conformers (computed, isolated molecules, atoms numbered as in the SMILES, hydrogens last, ±0.4 kJ/mol)

### CC(C)(C)[C@@]12CCO[C@@H]1[C@H]([C@@H](NC1CCCC1)S(N)(=O)=O)CC2

{"conformer": "1", "shape": "C1-C2-C5-C6 -50°; C9-C10-C11-N12 65°; C10-C11-N12-C13 -149°; C11-N12-C13-C14 71°; C10-C11-S18-N19 -176°", "relative_energy_kj_per_mol": 0.00}
{"conformer": "2", "shape": "C1-C2-C5-C6 -170°; C9-C10-C11-N12 65°; C10-C11-N12-C13 -154°; C11-N12-C13-C14 -178°; C10-C11-S18-N19 -57°", "relative_energy_kj_per_mol": 0.41}
{"conformer": "3", "shape": "C1-C2-C5-C6 70°; C9-C10-C11-N12 -75°; C10-C11-N12-C13 -171°; C11-N12-C13-C14 176°; C10-C11-S18-N19 -94°; hydrogen bond N12-H···O8 2.24 Å; hydrogen bond N19-H···O8 2.25 Å", "relative_energy_kj_per_mol": 2.69}
{"conformer": "4", "shape": "C1-C2-C5-C6 70°; C9-C10-C11-N12 -44°; C10-C11-N12-C13 -123°; C11-N12-C13-C14 -179°; C10-C11-S18-N19 -179°; hydrogen bond N12-H···O8 1.93 Å", "relative_energy_kj_per_mol": 5.92}
{"conformer": "5", "shape": "C1-C2-C5-C6 70°; C9-C10-C11-N12 66°; C10-C11-N12-C13 60°; C11-N12-C13-C14 142°; C10-C11-S18-N19 -171°", "relative_energy_kj_per_mol": 10.81}

### CC(C)(C)[C@@]12CCO[C@@H]1[C@H]([C@H](NC1CCCC1)S(N)(=O)=O)CC2

{"conformer": "1", "shape": "C1-C2-C5-C6 71°; C9-C10-C11-N12 -158°; C10-C11-N12-C13 155°; C11-N12-C13-C14 177°; C10-C11-S18-N19 73°", "relative_energy_kj_per_mol": 0.00}
{"conformer": "2", "shape": "C1-C2-C5-C6 -170°; C9-C10-C11-N12 -160°; C10-C11-N12-C13 168°; C11-N12-C13-C14 -175°; C10-C11-S18-N19 -154°", "relative_energy_kj_per_mol": 2.67}
{"conformer": "3", "shape": "C1-C2-C5-C6 -50°; C9-C10-C11-N12 -154°; C10-C11-N12-C13 170°; C11-N12-C13-C14 -56°; C10-C11-S18-N19 -44°", "relative_energy_kj_per_mol": 6.57}
{"conformer": "4", "shape": "C1-C2-C5-C6 -171°; C9-C10-C11-N12 -178°; C10-C11-N12-C13 -49°; C11-N12-C13-C14 -67°; C10-C11-S18-N19 -97°; hydrogen bond N19-H···O8 2.09 Å", "relative_energy_kj_per_mol": 10.76}
{"conformer": "5", "shape": "C1-C2-C5-C6 70°; C9-C10-C11-N12 -163°; C10-C11-N12-C13 -76°; C11-N12-C13-C14 81°; C10-C11-S18-N19 50°", "relative_energy_kj_per_mol": 16.72}